Conformers of C=C[C@H](S/C=C/Oc1ccccc1)C(=C)C (calculated, gas phase, atoms numbered as in the SMILES, hydrogens last, ±0.1 kcal/mol)

conformer: shape | ΔE (kcal/mol)
1: C1-C2-C3-S4 -118°; C2-C3-S4-C5 172°; C3-S4-C5-C6 105°; C5-C6-O7-C8 152°; C6-O7-C8-C9 -29° | 0.00
2: C1-C2-C3-S4 -119°; C2-C3-S4-C5 -73°; C3-S4-C5-C6 119°; C5-C6-O7-C8 150°; C6-O7-C8-C9 -27° | 0.29
3: C1-C2-C3-S4 -118°; C2-C3-S4-C5 -180°; C3-S4-C5-C6 -123°; C5-C6-O7-C8 -153°; C6-O7-C8-C9 28° | 0.32
4: C1-C2-C3-S4 -118°; C2-C3-S4-C5 -180°; C3-S4-C5-C6 -117°; C5-C6-O7-C8 153°; C6-O7-C8-C9 -29° | 0.51
5: C1-C2-C3-S4 -113°; C2-C3-S4-C5 63°; C3-S4-C5-C6 114°; C5-C6-O7-C8 -158°; C6-O7-C8-C9 31° | 0.81